Conformers of O=C(O[C@@]12CCSC[C@H]1CCS2)n1cnnc1, computed (gas phase, atoms numbered as in the SMILES, hydrogens last, ±0.4 kJ/mol):

conformer  shape                                                                                                             ΔE (kJ/mol)
1          O1-C2-O3-C4 -7°; C2-O3-C4-C5 66°; O1-C2-N13-C14 178°; O3 on C4 axial; S12 on C4 equatorial; C10 on C9 equatorial  0.0
2          O1-C2-O3-C4 12°; C2-O3-C4-C5 160°; O1-C2-N13-C14 2°; O3 on C4 axial; S12 on C4 equatorial; C10 on C9 equatorial   16.1
3          O1-C2-O3-C4 -2°; C2-O3-C4-C5 66°; O1-C2-N13-C14 1°                                                                24.2